Isomers of C5H9N3, calculated (gas phase, 298.15 K, ±0.8 kJ/mol)

| isomer | enthalpy above the lowest of these (kJ/mol) |
| --- | --- |
| N#CC[C@H]1C[N@]1CN | 0.0 |
| N#CC[C@H]1C[N@@]1CN | 15.8 |